Distorted molecules: calculated positions (Å) and forces (eV/Å, ±0.009); atoms in the order of the SMILES, hydrogens last

CC#CCC(=O)SCC(F)(F)F

Energy above the relaxed shape: 0.295 eV

19
positions, forces
C 3.743 -1.204 -0.466 -0.302 -0.841 -0.766
C 2.317 -1.315 -0.838 -1.660 0.109 -0.314
C 1.131 -1.353 -1.157 4.029 0.261 1.137
C -0.233 -1.367 -1.464 -3.130 -1.585 -0.791
C -1.127 -0.287 -0.926 -0.414 0.987 1.443
O -2.319 -0.186 -1.110 0.961 -0.310 -0.305
S -0.219 0.834 0.178 -0.009 -0.035 -0.268
C -1.579 1.893 0.680 -0.891 -1.060 0.107
C -2.139 1.483 2.052 -0.122 0.313 -1.441
F -1.202 1.600 2.984 -0.143 -0.065 0.448
F -3.172 2.283 2.346 0.162 0.206 0.371
F -2.623 0.242 2.061 0.339 -0.100 0.132
H 3.871 -0.532 0.379 0.038 -0.095 -0.014
H 4.284 -0.813 -1.347 -0.045 -0.174 0.567
H 4.127 -2.227 -0.228 -0.148 0.950 -0.077
H -0.447 -1.332 -2.527 0.284 -0.044 -0.441
H -0.740 -2.335 -1.162 0.594 0.926 -0.101
H -2.379 1.726 -0.071 0.382 0.370 0.453
H -1.263 2.922 0.749 0.071 0.186 -0.138

C#CC/C=C\C[SiH3]

Energy above the relaxed shape: 5.173 eV

17
positions, forces
C 2.495 -2.877 -0.017 -1.622 -0.266 -0.503
C 1.855 -1.833 0.255 2.208 -5.155 -0.365
C 1.245 -0.694 0.824 -2.972 1.532 -3.658
C 1.123 0.277 -0.528 12.986 -7.964 11.062
C 0.145 0.685 -0.933 -19.549 8.375 -9.361
C -1.529 0.568 -0.540 6.063 -8.690 -3.868
Si -1.969 1.673 0.613 -3.924 1.893 1.876
H 2.718 -3.982 -0.385 -0.353 3.297 0.999
H 0.167 -0.777 1.103 1.165 -0.513 0.426
H 1.881 -0.309 1.540 0.853 1.249 1.587
H 2.078 0.457 -0.732 3.531 0.966 -1.911
H 0.011 1.307 -1.877 1.143 -0.562 1.099
H -2.061 0.402 -1.470 0.033 0.715 -0.221
H -1.429 -0.666 -0.239 -0.956 3.341 0.077
H -1.295 1.372 1.755 1.423 -0.096 2.415
H -3.381 1.230 0.742 -0.274 0.607 0.555
H -1.924 3.005 0.137 0.245 1.270 -0.209

C=CO[C@@H](/C=C\[SiH3])[Si](C)(C)C

Energy above the relaxed shape: 5.701 eV

29
positions, forces
C 0.213 3.226 1.129 4.110 -10.653 -1.731
C 1.157 1.945 1.155 -2.805 13.819 2.318
O 0.878 0.852 0.783 -0.917 -9.272 -3.529
C -0.402 0.503 0.268 -0.468 0.588 -1.337
C -0.681 0.893 -1.244 1.161 1.023 1.158
C 0.225 1.243 -2.227 2.844 -2.666 10.360
Si 2.088 1.209 -2.137 -0.301 -2.869 1.664
Si -0.720 -1.330 0.528 0.937 -0.083 0.400
C -2.364 -1.791 0.026 -0.805 2.209 -4.895
C -0.503 -1.633 2.283 -1.649 -1.111 3.873
C 0.405 -2.407 -0.363 5.607 2.511 -2.655
H 0.639 3.954 1.569 2.208 5.408 2.752
H -0.696 3.002 0.747 -2.728 0.362 -0.882
H 2.153 2.088 1.482 0.906 0.060 0.463
H -1.062 0.981 1.008 -0.619 0.178 -0.703
H -1.764 0.980 -1.430 0.528 -0.266 -0.116
H -0.191 1.398 -3.023 -4.214 1.936 -8.840
H 2.695 2.168 -1.262 0.245 0.735 0.271
H 2.600 -0.244 -1.525 -0.690 1.846 -0.936
H 2.462 1.302 -3.494 0.687 0.220 -1.214
H -2.549 -1.652 -1.171 0.917 -0.464 2.515
H -2.460 -2.788 0.187 -0.483 -3.037 0.563
H -3.211 -1.282 0.345 -1.370 0.934 1.296
H -1.246 -0.989 2.896 0.621 -1.105 -0.961
H 0.411 -1.288 2.757 0.541 -0.243 -0.387
H -0.684 -2.766 2.646 0.386 2.519 -0.960
H 0.589 -3.429 -0.343 -1.055 -2.111 0.170
H 1.650 -2.206 -0.049 -3.333 0.304 -0.549
H 0.469 -2.063 -1.488 -0.261 -0.776 1.891